Conformers (calculated, gas phase, atoms numbered as in the SMILES, hydrogens last, ±0.4 kJ/mol)

C=CC#CCO

{"conformer": "1", "shape": "C4-C5-O6-H12 -49°", "relative_energy_kj_per_mol": 0.0}
{"conformer": "2", "shape": "C4-C5-O6-H12 -180°", "relative_energy_kj_per_mol": 6.7}

O=C(O)c1cc(C2CCC2)on1

{"conformer": "1", "shape": "O1-C2-O3-H13 180°; O1-C2-C4-C5 0°; C5-C6-C7-C8 128°; hydrogen bond O3-H···N12 2.12 Å", "relative_energy_kj_per_mol": 0.0}
{"conformer": "2", "shape": "O1-C2-O3-H13 0°; O1-C2-C4-C5 0°; C5-C6-C7-C8 128°", "relative_energy_kj_per_mol": 2.8}
{"conformer": "3", "shape": "O1-C2-O3-H13 -180°; O1-C2-C4-C5 0°; C5-C6-C7-C8 -51°; hydrogen bond O3-H···N12 2.12 Å", "relative_energy_kj_per_mol": 3.0}
{"conformer": "4", "shape": "O1-C2-O3-H13 180°; O1-C2-C4-C5 0°; C5-C6-C7-C8 0°; hydrogen bond O3-H···N12 2.12 Å", "relative_energy_kj_per_mol": 4.2}
{"conformer": "5", "shape": "O1-C2-O3-H13 0°; O1-C2-C4-C5 0°; C5-C6-C7-C8 -52°", "relative_energy_kj_per_mol": 6.1}

CC(C)c1ccc2nc(C(N)=O)[nH]c2c1

{"conformer": "1", "shape": "C1-C2-C4-C5 62°; N8-C9-C10-N11 0°; C9-C10-N11-H25 180°", "relative_energy_kj_per_mol": 0.0}
{"conformer": "2", "shape": "C1-C2-C4-C5 -118°; N8-C9-C10-N11 0°; C9-C10-N11-H25 -180°", "relative_energy_kj_per_mol": 1.1}

COP(=O)(Cc1ccncc1)OC

{"conformer": "1", "shape": "C1-O2-P3-O4 26°; O2-P3-C5-C6 59°; P3-C5-C6-C7 -106°; O2-P3-O12-C13 -76°", "relative_energy_kj_per_mol": 0.0}
{"conformer": "2", "shape": "C1-O2-P3-O4 -30°; O2-P3-C5-C6 174°; P3-C5-C6-C7 -112°; O2-P3-O12-C13 81°", "relative_energy_kj_per_mol": 5.2}
{"conformer": "3", "shape": "C1-O2-P3-O4 -29°; O2-P3-C5-C6 48°; P3-C5-C6-C7 -94°; O2-P3-O12-C13 72°", "relative_energy_kj_per_mol": 6.6}
{"conformer": "4", "shape": "C1-O2-P3-O4 -25°; O2-P3-C5-C6 -62°; P3-C5-C6-C7 -71°; O2-P3-O12-C13 161°", "relative_energy_kj_per_mol": 8.0}
{"conformer": "5", "shape": "C1-O2-P3-O4 -39°; O2-P3-C5-C6 -166°; P3-C5-C6-C7 -55°; O2-P3-O12-C13 52°", "relative_energy_kj_per_mol": 11.7}

O=C(CF)[C@H](O)c1cccs1

{"conformer": "1", "shape": "O1-C2-C3-F4 -155°; O1-C2-C5-O6 8°; C2-C5-O6-H15 -5°; C2-C5-C7-C8 -93°; hydrogen bond O6-H···O1 2.00 Å", "relative_energy_kj_per_mol": 0.0}
{"conformer": "2", "shape": "O1-C2-C3-F4 -166°; O1-C2-C5-O6 14°; C2-C5-O6-H15 -16°; C2-C5-C7-C8 48°; hydrogen bond O6-H···O1 2.05 Å", "relative_energy_kj_per_mol": 4.2}
{"conformer": "3", "shape": "O1-C2-C3-F4 -9°; O1-C2-C5-O6 -4°; C2-C5-O6-H15 7°; C2-C5-C7-C8 76°; hydrogen bond O6-H···O1 1.99 Å", "relative_energy_kj_per_mol": 8.2}
{"conformer": "4", "shape": "O1-C2-C3-F4 -4°; O1-C2-C5-O6 -159°; C2-C5-O6-H15 -171°; C2-C5-C7-C8 -92°", "relative_energy_kj_per_mol": 14.2}

Cl[C@H]1CN1c1ccncc1

{"conformer": "1", "shape": "C3-N4-C5-C6 -131°", "relative_energy_kj_per_mol": 0.0}
{"conformer": "2", "shape": "C3-N4-C5-C6 140°", "relative_energy_kj_per_mol": 3.7}
{"conformer": "3", "shape": "C3-N4-C5-C6 -32°", "relative_energy_kj_per_mol": 16.3}